Molecules relaxed and distorted: computed positions (Å); atoms in the order of the SMILES, hydrogens last

NC[C@H](C=O)/C=C\CCl

Relaxed:
{"atoms": ["N", "C", "C", "C", "O", "C", "C", "C", "Cl", "H", "H", "H", "H", "H", "H", "H", "H", "H", "H"],
 "positions": [[-2.513, -0.531, 0.576], [-1.672, 0.661, 0.534], [-0.354, 0.366, -0.177], [-0.579, 0.02, -1.64], [-1.661, 0.035, -2.176], [0.42, -0.748, 0.468], [1.748, -0.803, 0.615], [2.699, 0.274, 0.223], [3.267, 0.062, -1.475], [-3.259, -0.409, 1.245], [-2.939, -0.668, -0.33], [-2.148, 1.511, 0.036], [-1.448, 0.961, 1.558], [0.255, 1.276, -0.198], [0.332, -0.247, -2.201], [-0.183, -1.585, 0.794], [2.185, -1.695, 1.046], [3.594, 0.259, 0.835], [2.255, 1.262, 0.265]]}

0.171 eV higher:
{"atoms": ["N", "C", "C", "C", "O", "C", "C", "C", "Cl", "H", "H", "H", "H", "H", "H", "H", "H", "H", "H"],
 "positions": [[-2.501, -0.533, 0.577], [-1.663, 0.641, 0.545], [-0.353, 0.395, -0.158], [-0.579, 0.022, -1.639], [-1.662, 0.047, -2.179], [0.43, -0.733, 0.489], [1.779, -0.806, 0.605], [2.722, 0.247, 0.23], [3.277, 0.031, -1.466], [-3.28, -0.412, 1.235], [-2.941, -0.702, -0.361], [-2.113, 1.525, 0.009], [-1.432, 0.954, 1.565], [0.255, 1.276, -0.215], [0.326, -0.23, -2.202], [-0.186, -1.575, 0.793], [2.17, -1.698, 1.05], [3.593, 0.271, 0.87], [2.271, 1.276, 0.244]]}

CC(=O)NCNC(=O)CCl

0.252 eV higher:
{"atoms": ["C", "C", "O", "N", "C", "N", "C", "O", "C", "Cl", "H", "H", "H", "H", "H", "H", "H", "H", "H"],
 "positions": [[-1.689, 1.993, -1.632], [-0.89, 0.722, -1.572], [-1.296, -0.334, -1.945], [0.358, 0.848, -1.032], [1.185, -0.323, -0.85], [0.775, -1.132, 0.262], [0.994, -0.698, 1.529], [1.581, 0.307, 1.765], [0.409, -1.501, 2.683], [-0.631, -2.848, 2.21], [-2.022, 2.152, -2.663], [-1.183, 2.841, -1.297], [-2.627, 1.852, -1.006], [0.629, 1.662, -0.546], [1.142, -0.964, -1.741], [2.222, -0.08, -0.688], [0.057, -1.87, 0.101], [-0.171, -0.809, 3.32], [1.245, -1.917, 3.231]]}

Relaxed:
{"atoms": ["C", "C", "O", "N", "C", "N", "C", "O", "C", "Cl", "H", "H", "H", "H", "H", "H", "H", "H", "H"],
 "positions": [[-1.702, 1.995, -1.624], [-0.884, 0.732, -1.568], [-1.311, -0.34, -1.96], [0.38, 0.854, -1.07], [1.167, -0.334, -0.868], [0.726, -1.135, 0.252], [0.952, -0.691, 1.503], [1.592, 0.319, 1.752], [0.415, -1.504, 2.666], [-0.64, -2.867, 2.226], [-2.026, 2.149, -2.65], [-1.157, 2.871, -1.283], [-2.591, 1.859, -1.01], [0.627, 1.675, -0.548], [1.1, -0.948, -1.76], [2.195, -0.034, -0.692], [0.05, -1.863, 0.101], [-0.149, -0.838, 3.311], [1.261, -1.902, 3.218]]}